Bonds broken and formed (calculated, gas phase, 298.15 K, bond dissociation enthalpies in kJ/mol, machine-learned potential, ±2 kJ/mol)

CC(C)(C)CC(=O)C=C(O)C(F)F + C -> CC + CC(C)CC(=O)C=C(O)C(F)F; broken C-C in CC(C)(C)CC(=O)C=C(O)C(F)F 360, C-H in C 438; formed C-C in CC 377, C-H in CC(C)CC(=O)C=C(O)C(F)F 403; ΔH 798 - 780 = 18 kJ/mol